Relaxed molecules: computed positions (nm); atoms in the order of the SMILES, hydrogens last

FC(F)(F)C(=S)Cc1cccs1:

17
FC(F)(F)C(=S)Cc1cccs1
F -0.2958 -0.1784 0.0019
C -0.2348 -0.0868 -0.0747
F -0.1304 -0.1469 -0.1328
F -0.3190 -0.0507 -0.1698
C -0.1875 0.0281 0.0132
S -0.2513 0.1753 0.0012
C -0.0777 -0.0102 0.1099
C 0.0576 0.0270 0.0564
C 0.1508 -0.0559 0.0003
C 0.2679 0.0130 -0.0418
C 0.2608 0.1469 -0.0167
S 0.1126 0.1899 0.0574
H -0.0967 0.0407 0.2042
H -0.0795 -0.1176 0.1278
H 0.1353 -0.1622 -0.0108
H 0.3528 -0.0346 -0.0881
H 0.3345 0.2226 -0.0377

Angles: F1–C2–F3 107°, F1–C2–F4 108°, F1–C2–C5 109°, F3–C2–F4 108°, F3–C2–C5 110°, F4–C2–C5 114°, C2–C5–S6 122°, C2–C5–C7 114°, S6–C5–C7 125°, C5–C7–C8 111°, C7–C8–C9 128°, C7–C8–S12 121°, C9–C8–S12 111°, C8–C9–C10 113°, C9–C10–C11 112°, C10–C11–S12 112°, C8–S12–C11 92°

C=CCC/N=C\C(F)F:

18
C=CCC/N=C\C(F)F
C 0.2052 0.0775 0.0746
C 0.0949 0.0332 0.1348
C 0.0458 -0.1081 0.1279
C -0.0727 -0.1231 0.0320
N -0.0244 -0.1144 -0.1048
C -0.0492 -0.0120 -0.1749
C -0.1284 0.1098 -0.1329
F -0.2615 0.0815 -0.1311
F -0.1090 0.2074 -0.2248
H 0.2351 0.1812 0.0809
H 0.2685 0.0104 0.0181
H 0.0332 0.1031 0.1905
H 0.0140 -0.1411 0.2270
H 0.1258 -0.1742 0.0945
H -0.1155 -0.2226 0.0437
H -0.1510 -0.0508 0.0564
H -0.0106 -0.0072 -0.2764
H -0.1006 0.1491 -0.0354

Angles: C1–C2–C3 124°, C2–C3–C4 112°, C3–C4–N5 109°, C4–N5–C6 120°, N5–C6–C7 127°, C6–C7–F8 110°, C6–C7–F9 108°, F8–C7–F9 107°

C[Si](C)(C)/C=C\C=C\C(F)F:

25
C[Si](C)(C)/C=C\C=C\C(F)F
C 0.2433 0.0044 -0.2451
Si 0.1039 -0.0222 -0.1240
C 0.1337 -0.1802 -0.0288
C -0.0579 -0.0330 -0.2170
C 0.1037 0.1256 -0.0085
C 0.0214 0.1501 0.0953
C -0.0869 0.0629 0.1377
C -0.1667 0.0896 0.2417
C -0.2761 -0.0020 0.2819
F -0.3959 0.0630 0.2791
F -0.2584 -0.0437 0.4103
H 0.2499 -0.0783 -0.3159
H 0.2290 0.0961 -0.3024
H 0.3392 0.0119 -0.1938
H 0.0533 -0.2019 0.0415
H 0.2265 -0.1741 0.0282
H 0.1419 -0.2649 -0.0972
H -0.1426 -0.0512 -0.1508
H -0.0777 0.0595 -0.2712
H -0.0547 -0.1144 -0.2897
H 0.1797 0.2013 -0.0267
H 0.0336 0.2406 0.1541
H -0.1032 -0.0286 0.0816
H -0.1549 0.1793 0.3011
H -0.2842 -0.0902 0.2185

Angles: C1–Si2–C3 109°, C1–Si2–C4 109°, C1–Si2–C5 107°, C3–Si2–C4 110°, C3–Si2–C5 111°, C4–Si2–C5 111°, Si2–C5–C6 128°, C5–C6–C7 125°, C6–C7–C8 123°, C7–C8–C9 122°, C8–C9–F10 110°, C8–C9–F11 110°, F10–C9–F11 106°

C=C[C@H](CC(C)=O)N/C=C/CC:

29
C=C[C@H](CC(C)=O)N/C=C/CC
C 0.1039 -0.1498 -0.2641
C 0.1452 -0.0784 -0.1596
C 0.0663 0.0329 -0.0973
C 0.1395 0.1645 -0.1209
C 0.0668 0.2876 -0.0716
C 0.1357 0.4193 -0.0957
O -0.0407 0.2813 -0.0156
N 0.0534 0.0115 0.0467
C -0.0082 -0.1079 0.0867
C -0.0953 -0.1199 0.1872
C -0.1512 -0.2510 0.2330
C -0.3034 -0.2560 0.2229
H 0.0066 -0.1328 -0.3083
H 0.1657 -0.2269 -0.3077
H 0.2422 -0.0976 -0.1150
H -0.0320 0.0382 -0.1461
H 0.1585 0.1775 -0.2277
H 0.2375 0.1611 -0.0724
H 0.0738 0.5007 -0.0592
H 0.1556 0.4323 -0.2021
H 0.2319 0.4201 -0.0445
H 0.0072 0.0913 0.0884
H 0.0248 -0.1956 0.0324
H -0.1284 -0.0307 0.2397
H -0.1220 -0.2698 0.3367
H -0.1074 -0.3314 0.1734
H -0.3487 -0.1763 0.2820
H -0.3353 -0.2428 0.1196
H -0.3426 -0.3510 0.2592

Angles: C1–C2–C3 124°, C2–C3–C4 109°, C2–C3–N8 110°, C4–C3–N8 109°, C3–C4–C5 115°, C4–C5–C6 116°, C4–C5–O7 122°, C6–C5–O7 122°, C3–N8–C9 116°, N8–C9–C10 125°, C9–C10–C11 124°, C10–C11–C12 112°

OCC[C@H](Cl)CCCl:

18
OCC[C@H](Cl)CCCl
O -0.1401 0.2787 0.0571
C -0.0995 0.2136 -0.0618
C 0.0193 0.1199 -0.0435
C -0.0155 -0.0207 0.0020
Cl -0.0995 -0.0175 0.1624
C 0.1066 -0.1100 0.0126
C 0.0768 -0.2542 0.0473
Cl -0.0224 -0.3321 -0.0796
H -0.1646 0.2110 0.1205
H -0.0719 0.2933 -0.1304
H -0.1830 0.1588 -0.1069
H 0.0904 0.1654 0.0258
H 0.0697 0.1088 -0.1399
H -0.0886 -0.0648 -0.0655
H 0.1740 -0.0694 0.0885
H 0.1588 -0.1063 -0.0834
H 0.0210 -0.2624 0.1400
H 0.1683 -0.3120 0.0547

Angles: O1–C2–C3 114°, C2–C3–C4 115°, C3–C4–Cl5 111°, C3–C4–C6 112°, Cl5–C4–C6 109°, C4–C6–C7 115°, C6–C7–Cl8 111°

C=CCc1cccc(/C=C\C2CCC2)c1:

33
C=CCc1cccc(/C=C\C2CCC2)c1
C -0.1706 0.2991 0.0704
C -0.2105 0.2393 -0.0417
C -0.2779 0.1055 -0.0463
C -0.1973 0.0013 -0.1207
C -0.2583 -0.0850 -0.2115
C -0.1831 -0.1810 -0.2786
C -0.0469 -0.1922 -0.2547
C 0.0163 -0.1081 -0.1625
C 0.1607 -0.1228 -0.1390
C 0.2268 -0.1033 -0.0239
C 0.1700 -0.0663 0.1085
C 0.1896 0.0783 0.1619
C 0.2073 0.0188 0.3031
C 0.2427 -0.1157 0.2360
C -0.0604 -0.0107 -0.0980
H -0.1220 0.3956 0.0686
H -0.1864 0.2529 0.1670
H -0.1925 0.2873 -0.1373
H -0.2963 0.0714 0.0558
H -0.3754 0.1151 -0.0946
H -0.3645 -0.0763 -0.2307
H -0.2310 -0.2468 -0.3498
H 0.0115 -0.2667 -0.3072
H 0.2183 -0.1553 -0.2250
H 0.3345 -0.1174 -0.0258
H 0.0643 -0.0926 0.1142
H 0.1091 0.1498 0.1450
H 0.2830 0.1202 0.1245
H 0.1120 0.0127 0.3554
H 0.2811 0.0641 0.3689
H 0.2078 -0.2078 0.2819
H 0.3500 -0.1231 0.2178
H -0.0121 0.0596 -0.0314

Angles: C1–C2–C3 124°, C2–C3–C4 113°, C3–C4–C5 121°, C3–C4–C15 120°, C5–C4–C15 119°, C4–C5–C6 120°, C5–C6–C7 120°, C6–C7–C8 121°, C7–C8–C9 119°, C7–C8–C15 118°, C9–C8–C15 122°, C8–C9–C10 127°, C9–C10–C11 128°, C10–C11–C12 119°, C10–C11–C14 118°, C12–C11–C14 87°, C11–C12–C13 88°, C12–C13–C14 88°, C11–C14–C13 88°, C4–C15–C8 122°